Conformers (computed, isolated molecules, atoms numbered as in the SMILES, hydrogens last, machine-learned potential, ±0.004 eV)

NC(=O)[C@@H]1CC[C@@]2(C(N)=O)NCC[C@H]12

conformer,shape,relative energy (eV)
1,H15-N1-C2-O3 -10°; N1-C2-C4-C5 28°; C6-C7-C8-N9 119°; C7-C8-N9-H22 -174°; hydrogen bond N1-H···O10 1.85 Å,0.000
2,H15-N1-C2-O3 175°; N1-C2-C4-C5 -167°; C6-C7-C8-N9 -54°; C7-C8-N9-H22 -19°; hydrogen bond N9-H···O3 1.86 Å,0.056
3,H15-N1-C2-O3 179°; N1-C2-C4-C5 -87°; C6-C7-C8-N9 -105°; C7-C8-N9-H22 5°; hydrogen bond N9-H···O3 1.79 Å,0.068
4,H15-N1-C2-O3 -154°; N1-C2-C4-C5 7°; C6-C7-C8-N9 163°; C7-C8-N9-H22 177°; hydrogen bond N1-H···O10 2.04 Å,0.131

NC(=O)[C@@H]1CC[C@]2(NO)SCSC[C@@H]2C1

conformer,shape,relative energy (eV)
1,H16-N1-C2-O3 -176°; N1-C2-C4-C5 61°; C6-C7-N8-O9 -45°; C7-N8-O9-H24 -109°; C2 on C4 equatorial; N8 on C7 equatorial; S10 on C7 axial; C13 on C14 equatorial; C6 on C7 equatorial; N8 on C7 axial; C15 on C14 axial,0.000
2,H16-N1-C2-O3 1°; N1-C2-C4-C5 -129°; C6-C7-N8-O9 -45°; C7-N8-O9-H24 -104°; C2 on C4 equatorial; N8 on C7 equatorial; S10 on C7 axial; C13 on C14 equatorial; C6 on C7 equatorial; N8 on C7 axial; C15 on C14 axial,0.010
3,H16-N1-C2-O3 177°; N1-C2-C4-C5 -127°; C6-C7-N8-O9 79°; C7-N8-O9-H24 -125°; C2 on C4 equatorial; N8 on C7 equatorial; S10 on C7 axial; C13 on C14 equatorial; C6 on C7 equatorial; N8 on C7 axial; C15 on C14 axial,0.038
4,H16-N1-C2-O3 178°; N1-C2-C4-C5 -138°; C6-C7-N8-O9 78°; C7-N8-O9-H24 -125°; C2 on C4 equatorial; N8 on C7 equatorial; S10 on C7 axial; C13 on C14 equatorial; C6 on C7 equatorial; N8 on C7 axial; C15 on C14 axial,0.038
5,H16-N1-C2-O3 9°; N1-C2-C4-C5 -151°; C6-C7-N8-O9 -166°; C7-N8-O9-H24 -132°; C2 on C4 equatorial; N8 on C7 equatorial; S10 on C7 axial; C13 on C14 equatorial; C6 on C7 equatorial; N8 on C7 axial; C15 on C14 axial,0.057